Computed bond dissociation enthalpies of COC1CC(SC)OC1=O (isolated molecules, 298.15 K, machine-learned potential, ±2 kJ/mol)

| bond | radicals formed | bond dissociation enthalpy (kJ/mol) |
| --- | --- | --- |
| C-S | COC1C[CH]OC1=O + C[S] | 304 |
| C-S | COC1CC([S])OC1=O + [CH3] | 317 |
| C-O | C[O] + CSC1C[CH]C(=O)O1 | 332 |
| C-O | [CH3] + CSC1CC([O])C(=O)O1 | 359 |
| C-H | CO[C]1CC(SC)OC1=O + [H] | 360 |
| C-H | COC1C[C](SC)OC1=O + [H] | 392 |
| C-H | [CH2]SC1CC(OC)C(=O)O1 + [H] | 401 |
| C-H | [CH2]OC1CC(SC)OC1=O + [H] | 410 |
| C-H | COC1[CH]C(SC)OC1=O + [H] | 421 |